Geometry and vibrations of OC[C@@H]1CCC[C@H](C(F)(F)F)C1, C8H13F3O, calculated (gas phase, Å, at the energy minimum)

Frequencies (harmonic, cm-1): 55, 92, 109, 126, 160, 222, 244, 253, 294, 312, 374, 393, 440, 472, 480, 521, 570, 586, 697, 805, 849, 873, 892, 912, 946, 967, 994, 1060, 1075, 1098, 1107, 1130, 1134, 1155, 1185, 1205, 1230, 1256, 1271, 1289, 1304, 1313, 1318, 1335, 1358, 1381, 1387, 1395, 1407, 1431, 1459, 1491, 1496, 1500, 1514, 1525, 2991, 3008, 3015, 3026, 3027, 3036, 3039, 3048, 3071, 3086, 3100, 3119, 3861
Zero-point energy: 131.3 kcal/mol
Entropy at 298.15 K (vibrations below 60 cm^-1 counted as 60): 443.9 J/(mol K)
Rotational constants (GHz): 1.385, 0.587, 0.458

25
OC[C@@H]1CCC[C@H](C(F)(F)F)C1
O 0.629 1.032 3.049
C 0.774 1.658 1.782
C 0.766 0.585 0.714
C 1.041 1.190 -0.659
C 1.027 0.120 -1.745
C -0.292 -0.645 -1.750
C -0.562 -1.250 -0.375
C -1.860 -2.017 -0.368
F -2.915 -1.232 -0.634
F -2.094 -2.594 0.818
F -1.864 -2.997 -1.283
C -0.555 -0.179 0.713
H 0.618 1.710 3.725
H 1.715 2.216 1.733
H -0.048 2.359 1.600
H 1.572 -0.119 0.952
H 2.001 1.710 -0.653
H 0.272 1.938 -0.879
H 1.849 -0.579 -1.570
H 1.197 0.571 -2.723
H -0.277 -1.425 -2.510
H -1.107 0.039 -2.001
H 0.211 -1.991 -0.151
H -1.371 0.526 0.524
H -0.725 -0.624 1.691